Proton affinities (calculated, gas phase, 298.15 K, ±0.019 eV)

Oc1c[nH]c(S)n1:

ion formed	atom	proton affinity (eV)
Oc1c[nH]c(S)[nH+]1	N	9.599
Oc1c[nH]c([SH2+])n1	S	7.841
[OH2+]c1c[nH]c(S)n1	O	7.684

Oc1c[nH]cn1:

ion formed	atom	proton affinity (eV)
Oc1c[nH]c[nH+]1	N	9.619
[OH2+]c1c[nH]cn1	O	7.711

Oc1nc(C(F)(F)F)c[nH]1:

ion formed	atom	proton affinity (eV)
Oc1[nH]cc(C(F)(F)F)[nH+]1	N	9.106
[OH2+]c1nc(C(F)(F)F)c[nH]1	O	6.744

Oc1nc(Cl)c[nH]1:

ion formed	atom	proton affinity (eV)
Oc1[nH]cc(Cl)[nH+]1	N	9.314
[OH2+]c1nc(Cl)c[nH]1	O	6.919

Oc1nc(S)c[nH]1:

ion formed	atom	proton affinity (eV)
Oc1[nH]cc(S)[nH+]1	N	9.536
Oc1nc([SH2+])c[nH]1	S	8.368

Oc1ncc[nH]1:

ion formed	atom	proton affinity (eV)
Oc1[nH]cc[nH+]1	N	9.596
[OH2+]c1ncc[nH]1	O	7.124